Enthalpies of homolysis (calculated, isolated molecules, 298.15 K, ±2 kJ/mol)

**CP(C)C1(C)CCC1**

bond  radicals formed           enthalpy of homolysis (kJ/mol)
C-P   [CH3] + C[P]C1(C)CCC1     310
C-P   C[P]C + C[C]1CCC1         295
C-C   CP(C)[C]1CCC1 + [CH3]     354
C-H   [CH2]P(C)C1(C)CCC1 + [H]  404
C-H   [CH2]C1(P(C)C)CCC1 + [H]  414
C-H   CP(C)C1(C)[CH]CC1 + [H]   411
C-H   CP(C)C1(C)C[CH]C1 + [H]   416

**CC1=CC2C=CCC1C2**

bond  radicals formed            enthalpy of homolysis (kJ/mol)
C-C   [CH3] + [C]1=CC2C=CCC1C2   442
C-H   [CH2]C1=CC2C=CCC1C2 + [H]  358
C-H   CC1=[C]C2C=CCC1C2 + [H]    477
C-H   CC1=C[C]2C=CCC1C2 + [H]    434
C-H   CC1=CC2[C]=CCC1C2 + [H]    460
C-H   CC1=CC2C=[C]CC1C2 + [H]    456
C-H   CC1=CC2C=C[CH]C1C2 + [H]   351
C-H   CC1=CC2C=CC[C]1C2 + [H]    428
C-H   CC1=CC2[CH]C1CC=C2 + [H]   435

**COC(=O)c1ccccc1C1CC1**

bond  radicals formed                 enthalpy of homolysis (kJ/mol)
C-O   [CH3] + [O]C(=O)c1ccccc1C1CC1   359
C-O   C[O] + O=[C]c1ccccc1C1CC1       413
C-C   CO[C]=O + [c]1ccccc1C1CC1       436
C-C   COC(=O)c1[c]cccc1 + [CH]1CC1    462
C-H   [CH2]OC(=O)c1ccccc1C1CC1 + [H]  414
C-H   COC(=O)c1[c]cccc1C1CC1 + [H]    473
C-H   COC(=O)c1c[c]ccc1C1CC1 + [H]    473
C-H   COC(=O)c1cc[c]cc1C1CC1 + [H]    471
C-H   COC(=O)c1ccc[c]c1C1CC1 + [H]    469
C-H   COC(=O)c1ccccc1[C]1CC1 + [H]    407
C-H   COC(=O)c1ccccc1C1[CH]C1 + [H]   457